# Acidities of CC(C)CC(O)CC#N, calculated (gas phase, 298.15 K, ±0.5 kcal/mol)

ion formed	atom	deprotonation enthalpy (kcal/mol)
CC(C)CC([O-])CC#N	O	358.6
CC(C)CC(O)[CH-]C#N	C	363.3